Proton affinities of C=CC(=O)CCOC, calculated (isolated molecules, 298.15 K, from a machine-learned potential, ±1.9 kJ/mol)

{"ion_formed": "C=CC(=[OH+])CCOC", "atom": "O", "proton_affinity_kj_per_mol": 893}